# Deprotonation enthalpies, calculated (gas phase, 298.15 K, machine-learned potential, ±2 kJ/mol)

## O=C1CCC([N+](=O)[O-])CC1F

ion formed	atom	deprotonation enthalpy (kJ/mol)
O=C1CC[C-]([N+](=O)[O-])CC1F	C	1437.8
O=C1[CH-]CC([N+](=O)[O-])CC1F	C	1459.4
O=C1CCC([N+](=O)[O-])C[C-]1F	C	1475.1

## O=C1CCC([N+](=O)[O-])CC1O

ion formed	atom	deprotonation enthalpy (kJ/mol)
O=C1CC[C-]([N+](=O)[O-])CC1O	C	1443.9
O=C1[CH-]CC([N+](=O)[O-])CC1O	C	1451.1
O=C1CCC([N+](=O)[O-])C[C-]1O	C	1462.0
O=C1CCC([N+](=O)[O-])CC1[O-]	O	1475.6

## O=C1CCC([N+](=O)[O-])CC1S

ion formed	atom	deprotonation enthalpy (kJ/mol)
O=C1CCC([N+](=O)[O-])CC1[S-]	S	1385.6
O=C1CCC([N+](=O)[O-])C[C-]1S	C	1438.0
O=C1CC[C-]([N+](=O)[O-])CC1S	C	1439.9
O=C1[CH-]CC([N+](=O)[O-])CC1S	C	1448.0

## O=C1CCC([N+](=O)[O-])CC1c1ccccc1

ion formed	atom	deprotonation enthalpy (kJ/mol)
O=C1CCC([N+](=O)[O-])C[C-]1c1ccccc1	C	1422.2
O=C1CC[C-]([N+](=O)[O-])CC1c1ccccc1	C	1448.8
O=C1[CH-]CC([N+](=O)[O-])CC1c1ccccc1	C	1470.2